## Conformers of OCC[C@H]1CC[C@H]1Cc1ccccc1 (calculated, gas phase, atoms numbered as in the SMILES, hydrogens last, ±0.4 kJ/mol)

conformer: shape | relative energy (kJ/mol)
1: H15-O1-C2-C3 -76°; O1-C2-C3-C4 170°; C2-C3-C4-C5 176°; C6-C7-C8-C9 177°; C7-C8-C9-C10 57° | 0.0
2: H15-O1-C2-C3 60°; O1-C2-C3-C4 178°; C2-C3-C4-C5 -179°; C6-C7-C8-C9 -75°; C7-C8-C9-C10 -77° | 4.4
3: H15-O1-C2-C3 179°; O1-C2-C3-C4 -179°; C2-C3-C4-C5 69°; C6-C7-C8-C9 -74°; C7-C8-C9-C10 -77° | 4.4
4: H15-O1-C2-C3 -60°; O1-C2-C3-C4 -178°; C2-C3-C4-C5 -179°; C6-C7-C8-C9 -75°; C7-C8-C9-C10 -77° | 4.6
5: H15-O1-C2-C3 62°; O1-C2-C3-C4 178°; C2-C3-C4-C5 70°; C6-C7-C8-C9 -75°; C7-C8-C9-C10 -77° | 4.8